Heats of reaction, computed (gas phase, 298.15 K, machine-learned potential, ±3 kJ/mol):

| reaction | type | heat of reaction (kJ/mol) | ΔG (kJ/mol) | log10 K |
| --- | --- | --- | --- | --- |
| COC1(O)CCC1c1ccc(C)cc1 ⇌ Cc1ccc(C2CCC2=O)cc1 + methanol (CO) | reverse of the addition of methanol to the carbonyl group | 45.7 | -10.1 | 1.8 |
| CN=C1CCC1c1ccc(C)cc1 + water (O) ⇌ Cc1ccc(C2CCC2=O)cc1 + methylamine (CN) | reverse of the imine formation with methylamine | 4.6 | -0.5 | 0.1 |